Acidities, computed (isolated molecules, 298.15 K, ±2 kJ/mol)

CC(=O)c1nc2ccc(Cl)cc2[nH]1

ion formed: atom | deprotonation enthalpy (kJ/mol)
- CC(=O)c1nc2ccc(Cl)cc2[n-]1: N | 1391
- [CH2-]C(=O)c1nc2ccc(Cl)cc2[nH]1: C | 1460

COc1cc(NC(C)=O)ccn1

- COc1cc([N-]C(C)=O)ccn1: N | 1435
- [CH2-]C(=O)Nc1ccnc(OC)c1: C | 1512

C=C(O)CC(F)F

- C=C([O-])CC(F)F: O | 1452

CC(CCl)CCN

- CC(CCl)CC[NH-]: N | 1631

CCOC(=O)c1cccc(N)c1

- CCOC(=O)c1cccc([NH-])c1: N | 1514

O=C(CC(c1c[nH]nn1)c1cnsn1)c1cccc2conc12

- O=C(CC(c1c[n-]nn1)c1cnsn1)c1cccc2conc12: N | 1386
- O=C([CH-]C(c1c[nH]nn1)c1cnsn1)c1cccc2conc12: C | 1439